## Conformers, calculated (isolated molecules, atoms numbered as in the SMILES, hydrogens last, from a machine-learned potential, ±0.4 kJ/mol)

### CC(=O)OCN(C)/C=C/CN

| conformer | shape | energy above the lowest (kJ/mol) |
| --- | --- | --- |
| 1 | C1-C2-O4-C5 -179°; C2-O4-C5-N6 92°; O4-C5-N6-C7 -79°; C5-N6-C8-C9 -156°; C8-C9-C10-N11 115° | 0.00 |
| 2 | C1-C2-O4-C5 -179°; C2-O4-C5-N6 -179°; O4-C5-N6-C7 69°; C5-N6-C8-C9 152°; C8-C9-C10-N11 123° | 2.05 |
| 3 | C1-C2-O4-C5 -179°; C2-O4-C5-N6 -176°; O4-C5-N6-C7 -69°; C5-N6-C8-C9 -152°; C8-C9-C10-N11 118° | 2.53 |
| 4 | C1-C2-O4-C5 179°; C2-O4-C5-N6 175°; O4-C5-N6-C7 69°; C5-N6-C8-C9 152°; C8-C9-C10-N11 -114° | 3.46 |
| 5 | C1-C2-O4-C5 -180°; C2-O4-C5-N6 -179°; O4-C5-N6-C7 -69°; C5-N6-C8-C9 -152°; C8-C9-C10-N11 -14° | 5.06 |

### CC(=O)OCN(C)/C=C\CN

| conformer | shape | energy above the lowest (kJ/mol) |
| --- | --- | --- |
| 1 | C1-C2-O4-C5 -177°; C2-O4-C5-N6 112°; O4-C5-N6-C7 65°; C5-N6-C8-C9 -67°; C8-C9-C10-N11 110°; hydrogen bond N11-H···O3 2.20 Å | 0.00 |
| 2 | C1-C2-O4-C5 175°; C2-O4-C5-N6 -173°; O4-C5-N6-C7 -74°; C5-N6-C8-C9 -3°; C8-C9-C10-N11 -93° | 0.93 |
| 3 | C1-C2-O4-C5 178°; C2-O4-C5-N6 -90°; O4-C5-N6-C7 84°; C5-N6-C8-C9 157°; C8-C9-C10-N11 101° | 2.44 |
| 4 | C1-C2-O4-C5 175°; C2-O4-C5-N6 -99°; O4-C5-N6-C7 -69°; C5-N6-C8-C9 -160°; C8-C9-C10-N11 -90° | 2.83 |
| 5 | C1-C2-O4-C5 178°; C2-O4-C5-N6 179°; O4-C5-N6-C7 -72°; C5-N6-C8-C9 -158°; C8-C9-C10-N11 -94° | 5.15 |